Geometry, calculated (gas phase, Å, at the energy minimum)

43
C15H23F3OS
C 1.516 0.608 -1.884
C 0.105 0.184 -1.495
H -1.275 -0.079 1.671
H -2.745 2.812 0.257
H -0.661 2.165 1.245
H -0.277 2.687 -0.392
S 0.210 -2.553 2.264
F 3.206 -2.106 0.923
H -0.091 0.076 -4.152
H 1.655 0.470 -2.957
H -4.089 0.739 -0.215
H -2.377 2.010 -1.254
H -1.346 -0.930 -3.396
C 2.545 -0.212 -1.120
C -3.118 0.697 0.279
C 0.142 -1.402 0.884
C -0.050 -1.474 3.680
C -1.091 -0.503 0.676
H 2.718 1.083 0.568
H -0.038 -2.126 4.551
H -2.375 -0.905 -1.016
H -1.012 -0.969 3.639
C -2.450 -0.674 0.049
H -3.313 0.777 1.353
C -2.291 1.919 -0.176
H 3.557 0.034 -1.441
C 3.351 -0.802 1.175
H 0.034 -0.904 -1.629
O -0.856 0.786 -2.346
H 1.640 1.674 -1.677
H 2.392 -1.274 -1.324
H -3.037 -1.461 0.525
H 0.881 0.387 1.849
C -0.785 1.913 0.187
H 0.370 -2.023 0.018
F 4.628 -0.492 0.897
H 0.756 -0.750 3.781
C 0.961 -0.063 0.858
C -0.193 0.525 -0.022
C -1.014 0.099 -3.567
F 3.190 -0.627 2.495
C 2.398 0.054 0.374
H -1.774 0.629 -4.136
SMILES: CO[C@H]1CC[C@H](C(F)(F)F)[C@@H]2[C@@H](SC)[C@@H]3CCCC[C@@]231

43
C13H22ClNO5S
Cl 3.074 -2.182 -0.966
H -0.649 -3.374 -2.531
C 1.541 -2.551 1.158
H -3.428 -0.455 -0.617
H -1.463 0.707 -2.526
H -2.316 1.962 -1.929
H 0.914 -3.532 -1.709
H 3.500 1.719 1.954
C -0.053 -3.032 -1.690
C -0.210 0.202 0.054
H 1.238 2.373 -0.865
H 0.728 1.551 -2.353
N -1.839 1.106 -1.674
O -2.244 -0.037 1.780
C 2.501 1.408 2.244
H 1.119 -3.489 0.777
H -1.291 3.396 -0.002
S -1.568 -0.819 0.785
H -2.327 -1.662 -1.319
H -0.537 -3.275 -0.746
H 2.408 -0.703 0.698
O -0.920 -2.040 1.201
H -0.008 3.084 -1.903
C -1.296 2.361 0.341
H 2.553 0.469 2.802
H 2.055 2.177 2.879
C 0.389 2.148 -1.508
C -2.785 -1.298 -0.406
O -0.195 -0.967 -2.832
C 0.412 0.882 1.322
O 1.761 1.235 1.046
C 0.807 -0.717 -0.705
C -0.750 1.442 -0.761
O 1.860 -2.416 2.312
H 0.272 2.976 1.729
H -3.305 -2.104 0.111
C 1.856 -1.454 0.152
H 1.422 -0.008 -1.258
C 0.152 -1.548 -1.823
H -1.030 2.044 2.473
C -0.421 2.150 1.580
H -2.325 2.080 0.556
H 0.398 0.190 2.170
SMILES: CO[C@H]1CC[C@](C)(N)[C@]1([C@H](C(C)=O)[C@H](Cl)C=O)S(C)(=O)=O

43
C13H22ClNO5S
H -0.315 -1.374 -3.720
H 2.813 2.507 -0.650
O 1.384 1.269 -1.492
H 2.143 -1.785 1.717
C 1.602 0.019 2.620
C -1.454 0.543 0.763
H -0.964 -0.302 2.548
Cl 3.276 -0.124 0.567
C -1.739 1.987 0.285
H -2.633 -1.267 1.110
H 1.058 -1.406 -2.586
C 0.228 -0.815 -2.960
C -0.260 0.056 -0.163
H -1.932 2.614 1.156
O 1.508 -0.516 3.695
C -0.540 2.480 -0.530
C 1.814 -0.812 1.354
H -1.381 1.275 2.667
H -3.238 -0.263 -0.214
H -3.434 0.267 1.454
C 2.260 2.375 -1.584
H -0.807 2.586 -1.579
C 0.506 1.377 -0.396
H 1.090 1.555 0.512
S -1.008 -0.579 -1.713
H -2.636 1.992 -0.329
H 1.470 -3.744 0.339
O -1.921 0.406 -2.220
H -0.069 -4.465 0.875
O -1.493 -1.897 -1.388
H 1.218 -1.435 -0.539
H 2.960 2.161 -2.386
C -0.028 -2.336 0.918
C 0.670 -1.088 0.339
H 0.564 0.145 -3.325
N -0.869 0.607 2.105
C 0.382 -3.650 0.317
O -0.763 -2.266 1.876
C -2.764 -0.249 0.763
H -0.154 3.433 -0.173
H 1.678 1.106 2.503
H 1.717 3.293 -1.814
H 0.060 -3.681 -0.722
SMILES: CO[C@H]1CC[C@](C)(N)[C@@]1([C@H](C(C)=O)[C@@H](Cl)C=O)S(C)(=O)=O

30
C8H17NO3S
O -3.215 -1.380 -0.093
H 0.490 -0.610 -1.718
O 2.218 2.289 0.529
H 0.986 -1.888 -0.613
O -1.972 -0.968 -2.203
H 0.143 1.433 1.634
C 0.646 -0.852 -0.665
C -0.686 -0.693 0.077
H -0.635 -3.319 -1.473
H -1.285 1.140 -0.905
H 1.042 3.985 0.769
H -1.557 -3.632 0.042
H 2.629 0.004 -0.688
C -0.649 -1.285 1.481
H -1.634 -1.244 1.942
H -1.985 0.937 0.698
S -2.006 -1.485 -0.863
N -0.028 1.653 0.659
C -1.076 0.807 0.113
H 1.984 -0.218 0.932
H 0.048 -0.724 2.102
C 1.227 1.502 -0.065
H 1.034 1.839 -1.094
H 2.026 3.937 -0.710
C 1.721 0.069 -0.088
C 2.000 3.679 0.352
H 2.808 4.190 0.866
H -2.385 -3.649 -1.535
C -1.582 -3.201 -0.954
H -0.305 -2.319 1.470
SMILES: CO[C@H]1CC[C@](C)(S(C)(=O)=O)CN1

25
C8H14F2O
H 2.189 1.210 0.961
H 0.493 0.738 -3.216
C 0.123 0.529 1.262
H -1.226 1.132 -3.388
C -1.936 -0.815 0.581
H -0.262 -0.224 3.258
H -0.652 1.296 1.314
H 1.363 -0.559 2.654
C -0.441 -0.698 0.511
C 0.078 -0.572 -0.918
H 0.942 1.067 3.192
F -2.347 -1.940 -0.069
H -2.462 0.033 0.152
H 2.114 -0.848 -0.323
H 1.949 0.341 -1.609
C 1.287 1.038 0.376
H 0.050 -1.522 -1.460
C 1.488 -0.035 -0.698
H 1.015 1.981 -0.096
C 0.563 0.184 2.677
C -0.522 0.416 -2.974
H -0.698 -0.565 -3.424
O -0.745 0.375 -1.582
H -0.029 -1.614 0.942
F -2.334 -0.949 1.880
SMILES: CO[C@H]1CC[C@H](C)[C@H]1C(F)F

25
C8H14F2O
C -0.021 -1.561 -0.927
H -0.596 -2.444 -0.652
H -1.026 -0.598 -2.619
C 1.411 1.476 0.739
H 0.768 -1.880 -1.610
C 0.622 -0.875 0.273
F 1.866 2.617 0.145
H 0.385 -2.067 2.612
H 0.270 1.303 -2.154
C -0.874 -0.452 -1.551
H -1.929 2.088 -1.345
H -1.267 -1.466 2.879
F 2.448 0.984 1.478
H -0.942 -2.600 1.556
H 0.614 1.744 1.426
O -0.323 -0.628 1.305
H 1.918 0.312 -0.916
C 1.023 0.474 -0.310
H 1.475 -1.422 0.684
H -1.541 1.538 0.284
C -1.111 1.908 -0.647
H -1.857 -0.440 -1.080
C -0.150 0.883 -1.240
C -0.542 -1.756 2.123
H -0.622 2.863 -0.455
SMILES: CO[C@H]1CC[C@@H](C)[C@H]1C(F)F